Isomers (computed, gas phase, 298.15 K)

C5H6F4O (±0.8 kJ/mol):

isomer	ΔH relative to the lowest isomer listed (kJ/mol)
F[C@@H]1C[C@H](C(F)(F)F)CO1	4
F[C@@H]1C[C@@H](C(F)(F)F)CO1	0

C10H18O3Si (±3 kJ/mol):

isomer	ΔH relative to the lowest isomer listed (kJ/mol)
C=C[C@@H](O/C=C/C(=O)OC)[Si](C)(C)C	140
C=CO[C@@H](/C=C/CC(=O)O)[Si](C)(C)C	107
C=C[C@@H](CC(=O)O)O/C=C/[Si](C)(C)C	89
CC(=O)CCC(=O)C(=O)C[Si](C)(C)C	0

C7H9Br (±0.8 kJ/mol):

isomer	ΔH relative to the lowest isomer listed (kJ/mol)
C=CCC(=C)/C=C\Br	12
C=CCC(=C)/C=C/Br	0

C11H14N6O (±3 kJ/mol):

isomer	ΔH relative to the lowest isomer listed (kJ/mol)
c1[nH]cc2nnc(/N=N/[C@@H]3CNCCOC3)cc12	260
NCc1cn[nH]c1/C=N/[C@@H]1CCc2nonc2C1	186
C=CNc1c(NN)cccc1NCc1ncno1	176
O[C@@H](c1nnn[nH]1)c1ncnc2c1CCCCC2	0

C9H18O (±0.8 kJ/mol):

isomer	ΔH relative to the lowest isomer listed (kJ/mol)
CC[C@@H]1CCCC[C@@H]1CO	5
CC[C@@H]1CCCC[C@H]1CO	0

C11H16NO2P (±3 kJ/mol):

isomer	ΔH relative to the lowest isomer listed (kJ/mol)
CC(C)(C)C[P@@H]c1ccc([N+](=O)[O-])cc1	345
COc1ccc([C@@H](CP(C)C)N=O)cc1	337
C=CC[P@@](COC)c1c(C)cncc1O	222
C[C@@H]1Cc2c[nH]cc2[C@]1(C=O)[P@](C)CO	166
CP(C)c1cc(C=O)cc([C@@H](N)CO)c1	112
COC(=O)N(C)C[P@@](C)c1ccccc1	74
CC(=O)NCOc1ccccc1P(C)C	68
CP(C)N[C@@H](Cc1ccccc1)C(=O)O	0

C5H5NO2 (±0.8 kJ/mol):

isomer	ΔH relative to the lowest isomer listed (kJ/mol)
COC(=O)/C=C\C#N	11
COC(=O)/C=C/C#N	0

C3H5BrN2O4 (±1.9 kJ/mol):

isomer	ΔH relative to the lowest isomer listed (kJ/mol)
O=C(CO[N+](=O)[O-])NCBr	137
N[C@@H](C(=O)OCBr)[N+](=O)[O-]	43
N[C@@H](Br)C(=O)OC[N+](=O)[O-]	32
O=C(NC[N+](=O)[O-])OCBr	0
O=C(NCBr)OC[N+](=O)[O-]	0